Calculated heats of reaction (gas phase, 298.15 K, from a machine-learned potential, ±0.9 kcal/mol)

reaction,type,reaction enthalpy (kcal/mol),Gibbs energy of reaction (kcal/mol)
COC(=O)c1cc2ccc(CO)cc2o1 + C → COC=O + Cc1cc2ccc(CO)cc2o1,exchange of groups with methane,4.7,2.4
COC(=O)c1cc2ccc(CO)cc2o1 + O → CO + O=C(O)c1cc2ccc(CO)cc2o1,hydrolysis of the C(=O)-O bond,5.2,4.0
COC(=O)c1cc2ccc(CO)cc2o1 + C → CO + COC(=O)c1cc2ccc(C)cc2o1,exchange of groups with methane,4.6,2.1
COC(=O)c1cc2ccc(CO)cc2o1 → COC(=O)c1cc2ccc(C=O)cc2o1 + [H][H],loss of hydrogen from the alcohol,13.8,5.4
COC(=O)c1cc2ccc(N(C)C)cc2o1 + O → CN(C)c1ccc2cc(C(=O)O)oc2c1 + CO,hydrolysis of the C(=O)-O bond,4.9,3.7
COC(=O)c1cc2ccc(N(C)C)cc2o1 + C → COC=O + Cc1cc2ccc(N(C)C)cc2o1,exchange of groups with methane,5.9,3.7
COC(=O)c1cc2ccc(N(C)C)cc2o1 + ClCl → CN(C)c1ccc2cc(C(=O)OCCl)oc2c1 + Cl,chlorination of a saturated carbon,-28.3,-27.2
COC(=O)c1cc2ccc(N(C)C)cc2o1 + ClCl → COC(=O)c1cc2cc(Cl)c(N(C)C)cc2o1 + Cl,chlorination of the aromatic ring,-26.6,-25.3